Bond dissociation enthalpy by substituent (computed, isolated molecules, 298.15 K, machine-learned potential, ±0.5 kcal/mol)

substituent: molecule | product | bond dissociation enthalpy (kcal/mol)
ethyl: CCC1CCC(=O)CC1 | CCC1C[CH]C(=O)CC1 + [H] | 91.2
cyclopropyl: O=C1CCC(C2CC2)CC1 | O=C1[CH]CC(C2CC2)CC1 + [H] | 91.3
methyl: CC1CCC(=O)CC1 | CC1C[CH]C(=O)CC1 + [H] | 91.4
phenyl: O=C1CCC(c2ccccc2)CC1 | O=C1[CH]CC(c2ccccc2)CC1 + [H] | 91.4
hydroxymethyl: O=C1CCC(CO)CC1 | O=C1[CH]CC(CO)CC1 + [H] | 91.5
H: O=C1CCCCC1 | O=C1[CH]CCCC1 + [H] | 91.5
trifluoromethyl: O=C1CCC(C(F)(F)F)CC1 | O=C1[CH]CC(C(F)(F)F)CC1 + [H] | 91.5
nitro: O=C1CCC([N+](=O)[O-])CC1 | O=C1[CH]CC([N+](=O)[O-])CC1 + [H] | 91.6
methoxy: COC1CCC(=O)CC1 | COC1C[CH]C(=O)CC1 + [H] | 91.8
ethynyl: C#CC1CCC(=O)CC1 | C#CC1C[CH]C(=O)CC1 + [H] | 92.0
acetyl: CC(=O)C1CCC(=O)CC1 | CC(=O)C1C[CH]C(=O)CC1 + [H] | 92.6
carbamoyl: NC(=O)C1CCC(=O)CC1 | NC(=O)C1C[CH]C(=O)CC1 + [H] | 93.3